# Computed enthalpies of isomers (isolated molecules, 298.15 K)

## C6H12BNO5 (±1 kJ/mol)

| isomer | relative enthalpy (kJ/mol) |
| --- | --- |
| CO/C(COC(C)=O)=N\CB(O)O | 14.4 |
| CO/C(COC(C)=O)=N/CB(O)O | 0.0 |

## C11H15NS (±1 kJ/mol)

| isomer | relative enthalpy (kJ/mol) |
| --- | --- |
| C=C[C@@H](CC)N/C=C\c1cccs1 | 0.0 |
| C=C[C@@H](CC)N/C=C/c1cccs1 | 6.5 |

## C5H12OSi2 (±0.8 kJ/mol)

| isomer | relative enthalpy (kJ/mol) |
| --- | --- |
| C=C[C@@H]([SiH3])O/C=C/[SiH3] | 0.0 |
| C=C[C@@H]([SiH3])O/C=C\[SiH3] | 4.3 |

## C9H16S (±1.9 kJ/mol)

| isomer | relative enthalpy (kJ/mol) |
| --- | --- |
| CS/C=C\[C@@H]1C[C@H]1C(C)C | 159.1 |
| C=C[C@@H](S/C=C/C)C(C)C | 139.4 |
| C=CC[C@H]1CC[C@H](S)CC1 | 60.8 |
| CC(C)[C@@H]1C[C@H]2CSC[C@H]21 | 74.7 |
| CSCC=C=CC(C)(C)C | 175.6 |
| C1C[C@@H]2CCSCC[C@H]2C1 | 24.2 |
| S[C@@H]1CCC[C@@H]2CCC[C@H]21 | 0.0 |
| C=C[C@@H]1CCC[C@H](SC)C1 | 70.9 |

## C5H12FP (±1.4 kJ/mol)

| isomer | relative enthalpy (kJ/mol) |
| --- | --- |
| CP(C)CCCF | 4.2 |
| CC[C@@H](F)P(C)C | 0.0 |

## C13H18OS (±3 kJ/mol)

| isomer | relative enthalpy (kJ/mol) |
| --- | --- |
| CC(C)COC(=S)CCc1ccccc1 | 0.0 |
| C=C[C@@H](S/C=C\c1ccco1)C(C)(C)C | 140.6 |

## C9H14O4 (±1 kJ/mol)

| isomer | relative enthalpy (kJ/mol) |
| --- | --- |
| CC(=O)C[C@@H]1C(=O)OC[C@H]1CCO | 0.0 |
| CC(=O)C[C@@H]1C(=O)OC[C@@H]1CCO | 8.1 |

## C6H11NO3 (±0.8 kJ/mol)

| isomer | relative enthalpy (kJ/mol) |
| --- | --- |
| CC(C)/C=C\[C@@H](O)[N+](=O)[O-] | 5.9 |
| CC(C)/C=C/[C@@H](O)[N+](=O)[O-] | 0.0 |